# Reaction energies, calculated (gas phase, 298.15 K, machine-learned potential, ±3 kJ/mol)

reaction: type; heat of reaction (kJ/mol); ΔG (kJ/mol)
NNc1scnc1[N+](=O)[O-] + water (O) → NNc1cncs1 + nitric acid (O[N+](=O)[O-]): reverse of the nitration of the aromatic ring with nitric acid; 138; 131
NNc1scnc1Cl + hydrogen chloride (Cl) → NNc1cncs1 + chlorine (ClCl): reverse of the chlorination of the aromatic ring; 121; 119
NNc1cnc(Cl)s1 + hydrogen chloride (Cl) → NNc1cncs1 + chlorine (ClCl): reverse of the chlorination of the aromatic ring; 112; 111
NNc1cnc([N+](=O)[O-])s1 + water (O) → NNc1cncs1 + nitric acid (O[N+](=O)[O-]): reverse of the nitration of the aromatic ring with nitric acid; 107; 102